Distorted molecules, calculated positions (Å) and forces (kJ/mol/Å, ±0.9). Atoms in the order of the SMILES, hydrogens last

# FC(F)C1C=C1

Energy above the relaxed shape: 50.0 kJ/mol

10
positions, forces
F 1.218 -1.916 -0.173 -123.4 95.9 26.9
C 0.595 -0.733 -0.660 387.4 -348.1 -288.9
F 1.673 -0.309 -1.510 -168.9 37.1 70.8
C 0.312 0.200 0.339 25.2 139.0 169.9
C -0.789 1.159 0.156 -115.3 340.6 -251.5
C -1.023 0.246 0.981 -139.9 -202.8 214.9
H -0.204 -1.071 -1.300 -35.0 16.8 -11.8
H 1.152 0.514 0.913 72.5 6.5 26.8
H -1.179 2.042 -0.400 70.1 -94.6 64.4
H -1.675 -0.231 1.700 27.3 9.6 -21.4

Bond to hydrogen, length, relaxed length, force on H away from its neighbour:
C2–H7 1.078 1.090 27.7
C4–H8 1.065 1.087 73.6
C5–H9 1.114 1.073 -131.7
C6–H10 1.081 1.072 -34.9

# O=[N+]([O-])c1ccc(C=C=CC2CCC2)cc1

Energy above the relaxed shape: 916.9 kJ/mol

29
positions, forces
O 2.992 -0.785 5.110 -186.6 -44.4 35.3
N 3.103 -0.589 3.918 439.2 77.3 51.9
O 4.247 -0.240 3.516 -177.6 -23.4 -94.9
C 2.015 -0.767 2.942 -233.3 -292.8 1896.5
C 2.196 -0.630 1.821 395.7 454.4 -2371.2
C 1.038 -0.629 0.790 179.9 -187.6 464.0
C -0.142 -1.100 1.385 -237.0 -5.2 -232.9
C -1.334 -1.306 0.478 87.2 57.0 -218.6
C -1.237 -1.120 -0.894 -0.4 -313.0 3524.3
C -1.268 -1.050 -1.940 -145.9 559.0 -3296.4
C -1.563 0.360 -2.765 12.2 162.0 -123.5
C -1.831 1.664 -1.915 338.2 -126.8 154.2
C -0.860 2.472 -2.901 -550.2 -261.3 -45.7
C -0.296 1.258 -3.456 7.3 -404.9 355.1
C -0.370 -1.396 2.758 1312.5 303.9 -358.5
C 0.849 -1.218 3.537 -504.0 -40.4 -4.2
H 3.283 -0.295 1.314 -289.9 -98.3 178.1
H 1.219 -0.623 -0.268 -5.5 32.1 -8.7
H -2.295 -1.647 0.892 56.4 29.8 -20.2
H -1.126 -1.745 -2.696 44.2 -161.1 -107.2
H -2.273 0.315 -3.665 46.0 -70.3 161.5
H -2.836 1.945 -1.626 -3.7 27.5 -28.6
H -1.185 1.521 -0.946 -138.8 17.0 -130.1
H -1.605 2.834 -3.572 -5.9 90.3 -100.5
H -0.309 3.189 -2.536 282.4 355.3 186.1
H 0.543 0.814 -2.889 17.0 75.6 -39.4
H -0.163 1.125 -4.463 30.1 -14.8 -229.1
H -1.153 -1.547 3.196 -843.8 -193.3 408.2
H 0.680 -1.292 4.605 74.5 -3.7 -5.5

Bond to hydrogen, length, relaxed length, force on H away from its neighbour:
C5–H17 1.245 1.077 -352.0
C6–H18 1.073 1.082 7.8
C8–H19 1.101 1.084 -66.1
C10–H20 1.037 1.086 192.2
C11–H21 1.147 1.092 -152.4
C12–H22 1.083 1.088 2.9
C12–H23 1.173 1.091 -185.9
C13–H24 1.066 1.090 98.1
C13–H25 0.975 1.087 490.5
C14–H26 1.106 1.090 -37.7
C14–H27 1.024 1.088 231.0
C15–H28 0.910 1.081 954.8
C16–H29 1.084 1.079 -16.8

# N#Cc1ccc(COC(=O)OCC2CCC2)cc1

Energy above the relaxed shape: 188.5 kJ/mol

33
positions, forces
N 1.481 4.149 5.401 185.5 124.1 280.6
C 0.919 3.724 4.521 -239.2 -135.1 -331.5
C 0.162 3.256 3.353 318.7 262.9 41.6
C -0.866 2.421 3.525 -253.3 -329.2 15.7
C -1.522 1.884 2.400 -248.0 -49.2 -55.2
C -1.226 2.350 1.106 -4.0 -133.2 84.0
C -1.971 1.856 -0.115 -91.5 -312.5 336.0
O -1.598 0.458 -0.450 -20.1 -17.2 45.1
C -0.468 0.353 -1.113 177.3 300.5 -172.2
O 0.112 1.379 -1.529 -50.4 -243.6 63.0
O -0.076 -0.899 -1.336 -257.7 83.0 175.4
C 1.051 -1.099 -2.095 109.0 -132.3 -93.0
C 1.239 -2.607 -2.198 -77.8 34.2 -61.2
C 1.212 -3.425 -0.823 108.4 -120.6 -407.3
C 0.479 -4.529 -1.755 -73.3 -43.2 184.7
C -0.026 -3.460 -2.789 260.3 7.8 312.5
C -0.119 3.146 1.016 226.8 354.1 -322.6
C 0.592 3.730 2.085 -305.2 -320.5 42.1
H -1.157 1.977 4.498 41.7 75.2 -57.3
H -2.456 1.169 2.453 202.6 134.3 39.9
H -3.024 1.646 0.141 38.9 63.8 -10.3
H -1.871 2.476 -0.900 39.8 177.3 -266.6
H 1.909 -0.730 -1.574 55.6 73.6 7.3
H 0.910 -0.659 -3.075 26.7 26.8 -13.5
H 2.176 -2.761 -2.803 -89.6 -21.5 64.4
H 2.250 -3.717 -0.535 -110.8 38.1 48.3
H 0.550 -2.952 -0.135 -11.6 6.0 70.6
H 1.155 -5.306 -2.126 20.2 60.2 -25.4
H -0.265 -5.118 -1.180 -2.1 40.6 -48.2
H 0.008 -3.747 -3.801 -25.2 -6.8 -110.6
H -0.944 -3.030 -2.400 -9.1 7.3 -45.5
H 0.213 3.556 -0.057 -81.6 -118.5 226.3
H 1.398 4.357 1.947 139.1 113.6 -16.8

Bond to hydrogen, length, relaxed length, force on H away from its neighbour:
C4–H19 1.108 1.080 -91.4
C5–H20 1.177 1.082 -240.5
C7–H21 1.104 1.086 -51.6
C7–H22 1.005 1.088 321.5
C12–H23 1.069 1.090 73.6
C12–H24 1.083 1.089 19.6
C13–H25 1.126 1.092 -106.2
C14–H26 1.116 1.087 -100.6
C14–H27 1.066 1.089 55.5
C15–H28 1.095 1.089 -21.6
C15–H29 1.110 1.086 -45.1
C16–H30 1.052 1.087 107.4
C16–H31 1.086 1.088 -5.7
C17–H32 1.196 1.080 -266.4
C18–H33 1.030 1.081 180.2

# CN(/C=C/[Si](C)(C)C)CC(N)=O

Energy above the relaxed shape: 39.0 kJ/mol

30
positions, forces
C 0.740 1.115 -2.558 35.2 -17.2 52.3
N -0.126 0.034 -2.125 114.2 32.6 82.9
C -0.012 -0.345 -0.792 -230.2 -166.4 -152.5
C 0.789 0.113 0.143 169.3 116.2 132.2
Si 0.908 -0.560 1.865 -119.4 -140.2 -66.8
C 0.612 0.754 3.073 79.2 131.4 78.3
C -0.493 -1.843 2.075 223.3 -124.9 -35.5
C 2.533 -1.383 2.189 163.5 -31.7 -44.1
C -1.369 -0.148 -2.806 7.4 88.1 -71.4
C -2.433 0.947 -2.520 21.8 -93.9 -98.0
N -2.223 1.654 -1.393 -149.6 103.2 -10.0
O -3.361 1.119 -3.299 39.0 9.4 62.7
H 0.498 2.078 -2.090 9.0 -12.2 14.8
H 0.618 1.249 -3.607 -5.8 1.7 -83.8
H 1.800 0.857 -2.360 -61.4 16.1 -1.0
H -0.745 -1.166 -0.559 74.9 73.3 -12.3
H 1.470 0.946 -0.085 -24.9 -27.3 -12.9
H -0.344 1.236 2.977 -51.2 10.6 -16.8
H 0.704 0.431 4.104 -3.6 -28.5 16.6
H 1.364 1.555 2.975 -16.4 -15.7 -7.8
H -1.447 -1.447 1.898 -135.0 56.6 -18.2
H -0.324 -2.709 1.368 -22.7 81.4 66.6
H -0.439 -2.259 3.090 -13.9 10.5 -18.5
H 2.617 -1.778 3.225 -11.0 21.3 -59.3
H 3.383 -0.636 2.054 -92.4 -87.1 15.5
H 2.738 -2.239 1.467 -29.6 101.3 86.2
H -1.757 -1.107 -2.525 -44.9 -48.1 8.5
H -1.176 -0.154 -3.901 -30.7 0.4 66.1
H -1.521 1.440 -0.720 30.0 -16.8 23.9
H -2.983 2.303 -1.165 76.0 -44.1 2.4

Bond to hydrogen, length, relaxed length, force on H away from its neighbour:
C1–H13 1.098 1.096 -6.4
C1–H14 1.065 1.088 83.5
C1–H15 1.109 1.088 -62.6
C3–H16 1.125 1.085 -104.8
C4–H17 1.100 1.087 -33.4
C6–H18 1.075 1.091 51.8
C6–H19 1.084 1.092 24.0
C6–H20 1.103 1.091 -21.9
C7–H21 1.048 1.091 147.4
C7–H22 1.131 1.091 -107.4
C7–H23 1.098 1.091 -21.8
C8–H24 1.112 1.092 -63.6
C8–H25 1.140 1.091 -127.8
C8–H26 1.138 1.091 -136.2
C9–H27 1.072 1.092 61.5
C9–H28 1.112 1.088 -70.4
N11–H29 0.996 1.005 40.9
N11–H30 1.025 1.003 -83.7